**Bond dissociation enthalpy by substituent, calculated (isolated molecules, 298.15 K, ±0.4 kcal/mol)**

substituent: molecule | product | bond dissociation enthalpy (kcal/mol)
bromo: CC(Br)CC(=O)O | [CH2]C(Br)CC(=O)O + [H] | 100.3
ethyl: CCC(C)CC(=O)O | [CH2]C(CC)CC(=O)O + [H] | 101.7
peroxycarboxy: CC(CC(=O)O)C(=O)OO | [CH2]C(CC(=O)O)C(=O)OO + [H] | 102.6
H: CCCC(=O)O | [CH2]CCC(=O)O + [H] | 101.6
ethynyl: C#CC(C)CC(=O)O | C#CC([CH2])CC(=O)O + [H] | 102.8